Calculated conformers (isolated molecules, atoms numbered as in the SMILES, hydrogens last, ±0.004 eV):

**S[C@@H]1CCC[C@H]2CCCC[C@H]2CC1**

conformer: shape | energy above the lowest (eV)
- 1: H14-S1-C2-C3 -51°; C5 on C6 axial; C12 on C11 equatorial | 0.000
- 2: H14-S1-C2-C3 179°; C5 on C6 axial; C12 on C11 equatorial | 0.000
- 3: H14-S1-C2-C3 66°; C5 on C6 axial; C12 on C11 equatorial | 0.002
- 4: H14-S1-C2-C3 -56°; C5 on C6 equatorial; C12 on C11 axial | 0.140
- 5: H14-S1-C2-C3 -165°; C5 on C6 equatorial; C12 on C11 axial | 0.147

**COC(=O)/C=C\c1ccc(C(F)(F)F)cc1**

- 1: C1-O2-C3-O4 0°; O2-C3-C5-C6 176°; C5-C6-C7-C8 -148°; C9-C10-C11-F12 87° | 0.000
- 2: C1-O2-C3-O4 1°; O2-C3-C5-C6 -180°; C5-C6-C7-C8 147°; C9-C10-C11-F12 101° | 0.000
- 3: C1-O2-C3-O4 0°; O2-C3-C5-C6 -176°; C5-C6-C7-C8 33°; C9-C10-C11-F12 -174° | 0.001
- 4: C1-O2-C3-O4 2°; O2-C3-C5-C6 33°; C5-C6-C7-C8 43°; C9-C10-C11-F12 42° | 0.035
- 5: C1-O2-C3-O4 -174°; O2-C3-C5-C6 71°; C5-C6-C7-C8 31°; C9-C10-C11-F12 1° | 0.300

**CS[C@@H]1O[C@@H]1P(C)C**

- 1: C1-S2-C3-O4 -77°; O4-C5-P6-C7 -3° | 0.000
- 2: C1-S2-C3-O4 -89°; O4-C5-P6-C7 -173° | 0.007
- 3: C1-S2-C3-O4 156°; O4-C5-P6-C7 177° | 0.104
- 4: C1-S2-C3-O4 -80°; O4-C5-P6-C7 -23° | 0.116
- 5: C1-S2-C3-O4 178°; O4-C5-P6-C7 -127° | 0.201

**CS[C@@H]1O[C@H]1P(C)C**

- 1: C1-S2-C3-O4 -84°; O4-C5-P6-C7 37° | 0.000
- 2: C1-S2-C3-O4 -79°; O4-C5-P6-C7 -82° | 0.028
- 3: C1-S2-C3-O4 -81°; O4-C5-P6-C7 159° | 0.073
- 4: C1-S2-C3-O4 160°; O4-C5-P6-C7 -82° | 0.115

**C#C[C@@H]1CCC[C@@H](C)C1**

- 1: C2 on C3 equatorial; C8 on C7 axial | 0.000
- 2: differs in other angles | 0.194
- 3: differs in other angles | 0.196
- 4: differs in other angles | 0.203

**CCOc1ccc([C@@H](C)NC(=O)[C@@H]2CCNC2)nn1**

- 1: C1-C2-O3-C4 180°; C2-O3-C4-C5 180°; C6-C7-C8-C9 145°; C7-C8-N10-C11 76°; C8-N10-C11-O12 7°; hydrogen bond N10-H···N16 2.14 Å | 0.000
- 2: C1-C2-O3-C4 -179°; C2-O3-C4-C5 179°; C6-C7-C8-C9 71°; C7-C8-N10-C11 159°; C8-N10-C11-O12 2° | 0.051
- 3: C1-C2-O3-C4 -81°; C2-O3-C4-C5 180°; C6-C7-C8-C9 143°; C7-C8-N10-C11 77°; C8-N10-C11-O12 9° | 0.056
- 4: C1-C2-O3-C4 180°; C2-O3-C4-C5 179°; C6-C7-C8-C9 123°; C7-C8-N10-C11 68°; C8-N10-C11-O12 14° | 0.103
- 5: C1-C2-O3-C4 -81°; C2-O3-C4-C5 179°; C6-C7-C8-C9 133°; C7-C8-N10-C11 72°; C8-N10-C11-O12 12° | 0.118